Calculated positions (Å), a relaxed molecule. Atoms in the order of the SMILES, hydrogens last

atom x y z
C1 -1.886 -1.730 2.029
C2 -1.817 -0.609 2.740
C3 -1.236 0.670 2.216
O4 -0.664 0.467 0.950
C5 -0.753 1.504 0.065
C6 -0.212 1.463 -1.157
C7 0.569 0.400 -1.789
C8 1.057 -0.723 -1.108
C9 1.797 -1.694 -1.772
C10 2.043 -1.540 -3.124
F11 2.754 -2.480 -3.767
C12 1.584 -0.446 -3.833
C13 0.851 0.518 -3.155
C14 -0.166 1.209 3.161
F15 -0.690 1.434 4.372
F16 0.850 0.366 3.303
F17 0.324 2.368 2.713
H18 -2.323 -2.619 2.456
H19 -1.512 -1.779 1.017
H20 -2.192 -0.567 3.753
H21 -2.012 1.442 2.172
H22 -1.309 2.367 0.407
H23 -0.396 2.343 -1.758
H24 0.872 -0.833 -0.052
H25 2.183 -2.558 -1.254
H26 1.799 -0.359 -4.888
H27 0.488 1.382 -3.697

Bonds of each atom but hydrogen, with their lengths:
C1: C2 1.329, H18 1.079, H19 1.080
C2: C1 1.329, C3 1.499, H20 1.081
C3: C2 1.499, O4 1.404, C14 1.526, H21 1.095
O4: C3 1.404, C5 1.366
C5: O4 1.366, C6 1.337, H22 1.082
C6: C5 1.337, C7 1.463, H23 1.081
C7: C6 1.463, C8 1.401, C13 1.400
C8: C7 1.401, C9 1.390, H24 1.078
C9: C8 1.390, C10 1.383, H25 1.079
C10: C9 1.383, F11 1.343, C12 1.382
F11: C10 1.343
C12: C10 1.382, C13 1.388, H26 1.080
C13: C7 1.400, C12 1.388, H27 1.083
C14: C3 1.526, F15 1.339, F16 1.328, F17 1.336
F15: C14 1.339
F16: C14 1.328
F17: C14 1.336

Double bonds: C1=C2, C5=C6
Aromatic bonds: C7:C8, C7:C13, C8:C9, C9:C10, C10:C12, C12:C13

SMILES: C=C[C@H](O/C=C\c1ccc(F)cc1)C(F)(F)F